Reaction enthalpies from bond strengths (computed, gas phase, 298.15 K, bond dissociation enthalpies in kJ/mol, ±2 kJ/mol)

C=CC(C=O)SC=CC(C)(C)C + hydrogen, [H][H] → C=CSC(C=C)C=O + isobutane, CC(C)C; broken C-C in C=CC(C=O)SC=CC(C)(C)C 413.7, H-H in hydrogen, [H][H] 435.4; formed C-H in C=CSC(C=C)C=O 465.3, C-H in isobutane, CC(C)C 404.9; ΔH 849.1 - 870.2 = -21.1 kJ/mol